# Conformers, calculated (isolated molecules, atoms numbered as in the SMILES, hydrogens last, ±0.1 kcal/mol)

## OCCc1nsc(CSc2cccc(/N=N/c3ccnnn3)c2)n1

| conformer | shape | ΔE (kcal/mol) |
| --- | --- | --- |
| 1 | H25-O1-C2-C3 58°; O1-C2-C3-C4 -70°; C2-C3-C4-N5 -144°; S6-C7-C8-S9 109°; C7-C8-S9-C10 -51°; hydrogen bond O1-H···N24 2.10 Å | 0.00 |
| 2 | H25-O1-C2-C3 -48°; O1-C2-C3-C4 69°; C2-C3-C4-N5 125°; S6-C7-C8-S9 -81°; C7-C8-S9-C10 -64°; hydrogen bond O1-H···N24 2.09 Å | 0.59 |
| 3 | H25-O1-C2-C3 -66°; O1-C2-C3-C4 65°; C2-C3-C4-N5 -9°; S6-C7-C8-S9 -86°; C7-C8-S9-C10 65°; hydrogen bond O1-H···N5 2.16 Å | 2.82 |
| 4 | H25-O1-C2-C3 -171°; O1-C2-C3-C4 -170°; C2-C3-C4-N5 -137°; S6-C7-C8-S9 -54°; C7-C8-S9-C10 -62° | 3.97 |
| 5 | H25-O1-C2-C3 -66°; O1-C2-C3-C4 64°; C2-C3-C4-N5 -6°; S6-C7-C8-S9 -100°; C7-C8-S9-C10 56°; hydrogen bond O1-H···N5 2.16 Å | 4.05 |

## OCCc1nsc(/N=N/c2noc(B(O)O)n2)n1

| conformer | shape | ΔE (kcal/mol) |
| --- | --- | --- |
| 1 | H19-O1-C2-C3 67°; O1-C2-C3-C4 -66°; C2-C3-C4-N5 10°; S6-C7-N8-N9 -1°; N8-N9-C10-N11 178°; hydrogen bond O1-H···N5 2.19 Å | 0.00 |
| 2 | H19-O1-C2-C3 -172°; O1-C2-C3-C4 63°; C2-C3-C4-N5 -128°; S6-C7-N8-N9 -2°; N8-N9-C10-N11 177° | 0.77 |
| 3 | H19-O1-C2-C3 -68°; O1-C2-C3-C4 -177°; C2-C3-C4-N5 -108°; S6-C7-N8-N9 3°; N8-N9-C10-N11 -177° | 1.30 |
| 4 | H19-O1-C2-C3 -59°; O1-C2-C3-C4 -58°; C2-C3-C4-N5 117°; S6-C7-N8-N9 2°; N8-N9-C10-N11 -178° | 5.47 |
| 5 | H19-O1-C2-C3 -169°; O1-C2-C3-C4 64°; C2-C3-C4-N5 -128°; S6-C7-N8-N9 2°; N8-N9-C10-N11 -176° | 5.52 |

## OCCc1nscc1F

| conformer | shape | ΔE (kcal/mol) |
| --- | --- | --- |
| 1 | H10-O1-C2-C3 -65°; O1-C2-C3-C4 65°; C2-C3-C4-N5 -12°; hydrogen bond O1-H···N5 2.15 Å | 0.00 |
| 2 | H10-O1-C2-C3 -59°; O1-C2-C3-C4 -57°; C2-C3-C4-N5 -90° | 2.34 |
| 3 | H10-O1-C2-C3 174°; O1-C2-C3-C4 -64°; C2-C3-C4-N5 -76° | 2.49 |
| 4 | H10-O1-C2-C3 -177°; O1-C2-C3-C4 -179°; C2-C3-C4-N5 -77° | 2.78 |